# Binding of pairs of molecules, computed (gas phase, best geometry found, against the relaxed molecules far apart, machine-learned potential, ±0.4 kJ/mol)

pair: interaction energy (kJ/mol)
- CC[C@@H](Br)SC with C#N: -17
- C=CC(=O)CS with CC#N: -28
- N#CCCF with CCO: -24